Reaction enthalpies from bond strengths (calculated, isolated molecules, 298.15 K, bond dissociation enthalpies in kJ/mol, machine-learned potential, ±2 kJ/mol)

COC(=O)c1cnccc1C(C)C + methane (C) → ethane (CC) + CCc1ccncc1C(=O)OC; broken C-C in COC(=O)c1cnccc1C(C)C 320.7, C-H in methane (C) 438.0; formed C-C in ethane (CC) 376.5, C-H in CCc1ccncc1C(=O)OC 370.0; ΔH 758.7 - 746.5 = 12.2 kJ/mol

CC(=O)CCOC(=N)C[SiH3] + hydrogen fluoride (F) → N=C(F)C[SiH3] + CC(=O)CCO; broken C-O in CC(=O)CCOC(=N)C[SiH3] 408.4, F-H in hydrogen fluoride (F) 570.3; formed C-F in N=C(F)C[SiH3] 501.7, O-H in CC(=O)CCO 450.6; ΔH 978.7 - 952.3 = 26.4 kJ/mol